Computed effects of one substituent (isolated molecules, 298.15 K, from a machine-learned potential, ±0.5 kcal/mol)

Bond dissociation enthalpy

substituent: molecule, product, bond dissociation enthalpy (kcal/mol)
tert-butyl: CC(C)(C)c1ccc([N+](=O)[O-])o1, CC(C)(C)c1[c]cc([N+](=O)[O-])o1 + [H], 120.2
isopropyl: CC(C)c1ccc([N+](=O)[O-])o1, CC(C)c1[c]cc([N+](=O)[O-])o1 + [H], 120.4
methoxycarbonyl: COC(=O)c1ccc([N+](=O)[O-])o1, COC(=O)c1[c]cc([N+](=O)[O-])o1 + [H], 121.8
carbamoyl: NC(=O)c1ccc([N+](=O)[O-])o1, NC(=O)c1[c]cc([N+](=O)[O-])o1 + [H], 122.1
fluoro: O=[N+]([O-])c1ccc(F)o1, O=[N+]([O-])c1c[c]c(F)o1 + [H], 122.6

acetamido: CC(=O)Nc1cc(S)[nH]n1, CC(=O)NC1=N[N]C(S)=C1 + [H], 92.5
methoxy: COc1cc(S)[nH]n1, COC1=N[N]C(S)=C1 + [H], 93.4
tert-butyl: CC(C)(C)c1cc(S)[nH]n1, CC(C)(C)C1=N[N]C(S)=C1 + [H], 96.2
methoxycarbonyl: COC(=O)c1cc(S)[nH]n1, COC(=O)C1=N[N]C(S)=C1 + [H], 98.8
formyl: O=Cc1cc(S)[nH]n1, O=CC1=N[N]C(S)=C1 + [H], 99.9

Hydrogenation of the C=O bond with [H][H]

substituent: molecule, product, reaction enthalpy (kcal/mol)
formyl: O=CC(C=O)Cc1ccco1, O=CC(CO)Cc1ccco1, -21.4
methylthio: CSC(C=O)Cc1ccco1, CSC(CO)Cc1ccco1, -18.1
H: O=CCCc1ccco1, OCCCc1ccco1, -17.3
isopropyl: CC(C)C(C=O)Cc1ccco1, CC(C)C(CO)Cc1ccco1, -16.5
silyl: O=CC([SiH3])Cc1ccco1, OCC([SiH3])Cc1ccco1, -15.0